Calculated conformers of NC/C(CC(=O)O)=N\O (isolated molecules, atoms numbered as in the SMILES, hydrogens last, machine-learned potential, ±0.1 kcal/mol)

conformer: shape | ΔE (kcal/mol)
1: H10-N1-C2-C3 160°; N1-C2-C3-C4 1°; C2-C3-C4-C5 67°; C3-C4-C5-O6 -5°; C4-C5-O7-H16 180° | 0.00
2: H10-N1-C2-C3 74°; N1-C2-C3-C4 9°; C2-C3-C4-C5 71°; C3-C4-C5-O6 117°; C4-C5-O7-H16 1°; hydrogen bond O7-H···N1 1.78 Å | 0.69
3: H10-N1-C2-C3 176°; N1-C2-C3-C4 124°; C2-C3-C4-C5 -64°; C3-C4-C5-O6 5°; C4-C5-O7-H16 180°; hydrogen bond O9-H···N1 1.86 Å | 1.61
4: H10-N1-C2-C3 70°; N1-C2-C3-C4 94°; C2-C3-C4-C5 67°; C3-C4-C5-O6 -2°; C4-C5-O7-H16 180° | 1.69
5: H10-N1-C2-C3 165°; N1-C2-C3-C4 -53°; C2-C3-C4-C5 -68°; C3-C4-C5-O6 0°; C4-C5-O7-H16 180° | 1.82